**Electron affinities of radicals, computed (gas phase, 298.15 K, from a machine-learned potential, ±0.5 kcal/mol)**

radical                   anion                      electron affinity (kcal/mol)
CC(C)c1ccc(C([NH])=O)nn1  CC(C)c1ccc(C([NH-])=O)nn1  72.0